Bond lengths and angles of C1CC[C@H]2CC[C@@H]3CCNC[C@H]3CC[C@H]2C1, computed (gas phase, atoms numbered as in the SMILES, hydrogens last)

| bond | length (Å) |
| --- | --- |
| C1-C2 | 1.536 |
| C2-C3 | 1.536 |
| C3-C4 | 1.526 |
| C4-C5 | 1.526 |
| C5-C6 | 1.532 |
| C6-C7 | 1.543 |
| C7-C8 | 1.541 |
| C8-C9 | 1.513 |
| C9-N10 | 1.454 |
| N10-C11 | 1.452 |
| C11-C12 | 1.534 |
| C12-C13 | 1.536 |
| C13-C14 | 1.525 |
| C14-C15 | 1.535 |
| C15-C16 | 1.541 |
| C16-C1 | 1.521 |
| C15-C4 | 1.548 |
| C12-C7 | 1.542 |
| C1-H17 | 1.090 |
| C1-H18 | 1.093 |
| C2-H19 | 1.091 |
| C2-H20 | 1.091 |
| C3-H21 | 1.091 |
| C3-H22 | 1.094 |
| C4-H23 | 1.097 |
| C5-H24 | 1.093 |
| C5-H25 | 1.093 |
| C6-H26 | 1.096 |
| C6-H27 | 1.093 |
| C7-H28 | 1.098 |
| C8-H29 | 1.094 |
| C8-H30 | 1.092 |
| C9-H31 | 1.102 |
| C9-H32 | 1.090 |
| N10-H33 | 1.011 |
| C11-H34 | 1.103 |
| C11-H35 | 1.091 |
| C12-H36 | 1.095 |
| C13-H37 | 1.095 |
| C13-H38 | 1.095 |
| C14-H39 | 1.090 |
| C14-H40 | 1.092 |
| C15-H41 | 1.094 |
| C16-H42 | 1.091 |
| C16-H43 | 1.094 |

| angle | value (degrees) |
| --- | --- |
| C2-C1-C16 | 109.5 |
| C1-C2-C3 | 111.3 |
| C2-C3-C4 | 110.6 |
| C3-C4-C5 | 111.5 |
| C3-C4-C15 | 109.4 |
| C5-C4-C15 | 115.3 |
| C4-C5-C6 | 115.8 |
| C5-C6-C7 | 121.3 |
| C6-C7-C8 | 104.5 |
| C6-C7-C12 | 115.4 |
| C8-C7-C12 | 110.9 |
| C7-C8-C9 | 115.1 |
| C8-C9-N10 | 107.9 |
| C9-N10-C11 | 108.8 |